Enthalpies of homolysis of O=[N+]([O-])C(CCc1nccnc1C=NO)c1ccccc1, computed (isolated molecules, 298.15 K, some bonds left out, machine-learned potential, ±0.7 kcal/mol):

bond,radicals formed,enthalpy of homolysis (kcal/mol)
C-C,O=[N+]([O-])[CH]c1ccccc1 + [CH2]Cc1nccnc1C=NO,82.7
C-C,[CH2]C(c1ccccc1)[N+](=O)[O-] + [CH2]c1nccnc1C=NO,82.9
C-C,[CH2]CC(c1ccccc1)[N+](=O)[O-] + ON=Cc1[c]nccn1,102.7
C-C,O=[N+]([O-])C(CCc1[c]nccn1)c1ccccc1 + [CH]=NO,108.5
N-O,[N]=Cc1nccnc1CCC(c1ccccc1)[N+](=O)[O-] + [OH],64.8
C-C,O=[N+]([O-])[CH]CCc1nccnc1C=NO + [c]1ccccc1,101.1
C-H,O=[N+]([O-])[C](CCc1nccnc1C=NO)c1ccccc1 + [H],89.6
C-H,O=[N+]([O-])C([CH]Cc1nccnc1C=NO)c1ccccc1 + [H],99.1
C-H,O=[N+]([O-])C(C[CH]c1nccnc1C=NO)c1ccccc1 + [H],89.6
C-H,O=[N+]([O-])C(CCc1n[c]cnc1C=NO)c1ccccc1 + [H],107.8
C-H,O=[N+]([O-])C(CCc1nc[c]nc1C=NO)c1ccccc1 + [H],107.9
C-H,O=[N+]([O-])C(CCc1nccnc1[C]=NO)c1ccccc1 + [H],106.1
O-H,[O]N=Cc1nccnc1CCC(c1ccccc1)[N+](=O)[O-] + [H],86.0
C-H,O=[N+]([O-])C(CCc1nccnc1C=NO)c1[c]cccc1 + [H],113.0
C-H,O=[N+]([O-])C(CCc1nccnc1C=NO)c1c[c]ccc1 + [H],113.0
C-H,O=[N+]([O-])C(CCc1nccnc1C=NO)c1cc[c]cc1 + [H],113.0